Conformers (computed, isolated molecules, atoms numbered as in the SMILES, hydrogens last, machine-learned potential, ±0.4 kJ/mol):

CC(C)C[C@H](N)S(C)(=O)=O

conformer	shape	ΔE (kJ/mol)
1	C1-C2-C4-C5 176°; C2-C4-C5-N6 -59°; C4-C5-N6-H21 -177°; C4-C5-S7-C8 -64°	0.0
2	C1-C2-C4-C5 -61°; C2-C4-C5-N6 -63°; C4-C5-N6-H21 -52°; C4-C5-S7-C8 55°	2.9
3	C1-C2-C4-C5 179°; C2-C4-C5-N6 -59°; C4-C5-N6-H21 -66°; C4-C5-S7-C8 -173°	3.6
4	C1-C2-C4-C5 58°; C2-C4-C5-N6 -175°; C4-C5-N6-H21 -51°; C4-C5-S7-C8 48°	6.3
5	C1-C2-C4-C5 63°; C2-C4-C5-N6 -84°; C4-C5-N6-H21 -57°; C4-C5-S7-C8 -68°	7.2

C=C[C@H](S/C=C\CCl)C(N)=O

conformer	shape	ΔE (kJ/mol)
1	C1-C2-C3-S4 -115°; C2-C3-S4-C5 -174°; C3-S4-C5-C6 140°; C5-C6-C7-Cl8 -102°; C2-C3-C9-N10 77°	0.0
2	C1-C2-C3-S4 -2°; C2-C3-S4-C5 173°; C3-S4-C5-C6 146°; C5-C6-C7-Cl8 -93°; C2-C3-C9-N10 102°	0.8
3	C1-C2-C3-S4 -5°; C2-C3-S4-C5 171°; C3-S4-C5-C6 144°; C5-C6-C7-Cl8 -97°; C2-C3-C9-N10 104°	0.8
4	C1-C2-C3-S4 -108°; C2-C3-S4-C5 -73°; C3-S4-C5-C6 -177°; C5-C6-C7-Cl8 120°; C2-C3-C9-N10 -164°	5.0

COCC(C)(C)c1sncc1Cc1cncnn1

conformer	shape	ΔE (kJ/mol)
1	C1-O2-C3-C4 -176°; O2-C3-C4-C5 60°; C3-C4-C7-S8 -105°; C10-C11-C12-C13 49°; C11-C12-C13-C14 65°	0.0
2	C1-O2-C3-C4 -178°; O2-C3-C4-C5 179°; C3-C4-C7-S8 -99°; C10-C11-C12-C13 111°; C11-C12-C13-C14 -47°	0.1
3	C1-O2-C3-C4 -179°; O2-C3-C4-C5 60°; C3-C4-C7-S8 -98°; C10-C11-C12-C13 -95°; C11-C12-C13-C14 34°	1.0
4	C1-O2-C3-C4 174°; O2-C3-C4-C5 -58°; C3-C4-C7-S8 -96°; C10-C11-C12-C13 108°; C11-C12-C13-C14 -51°	2.0
5	C1-O2-C3-C4 -176°; O2-C3-C4-C5 -175°; C3-C4-C7-S8 106°; C10-C11-C12-C13 60°; C11-C12-C13-C14 74°	4.8

CC[C@H](S)C(=O)NCBr

conformer	shape	ΔE (kJ/mol)
1	C1-C2-C3-S4 -179°; C2-C3-S4-H16 180°; C2-C3-C5-O6 -100°; C3-C5-N7-C8 173°; C5-N7-C8-Br9 -85°	0.0
2	C1-C2-C3-S4 -170°; C2-C3-S4-H16 -71°; C2-C3-C5-O6 22°; C3-C5-N7-C8 -168°; C5-N7-C8-Br9 82°	0.6
3	C1-C2-C3-S4 -63°; C2-C3-S4-H16 -71°; C2-C3-C5-O6 -7°; C3-C5-N7-C8 -172°; C5-N7-C8-Br9 84°	1.1
4	C1-C2-C3-S4 -66°; C2-C3-S4-H16 173°; C2-C3-C5-O6 -76°; C3-C5-N7-C8 -169°; C5-N7-C8-Br9 88°	1.2
5	C1-C2-C3-S4 -63°; C2-C3-S4-H16 82°; C2-C3-C5-O6 -11°; C3-C5-N7-C8 -174°; C5-N7-C8-Br9 86°	7.2

19
CC[C@H](S)C(=O)NCBr conformer 1, 0.0 kJ/mol
C 0.23 -0.89 -2.27
C 0.77 0.36 -1.60
C -0.24 0.99 -0.63
S 0.53 2.49 0.06
C -0.68 -0.01 0.43
O -1.74 -0.60 0.33
N 0.22 -0.25 1.43
C -0.16 -1.04 2.54
Br -1.09 0.00 3.94
H 0.03 -1.67 -1.54
H 0.96 -1.27 -2.99
H -0.70 -0.68 -2.80
H 1.69 0.14 -1.06
H 1.02 1.12 -2.35
H -1.14 1.27 -1.17
H -0.49 2.85 0.85
H 0.94 0.45 1.57
H -0.87 -1.79 2.23
H 0.71 -1.46 3.04

19
CC[C@H](S)C(=O)NCBr conformer 2, 0.6 kJ/mol
C 0.61 -0.63 -2.43
C -0.03 -1.46 -1.32
C 0.34 -0.95 0.06
S -0.16 -2.06 1.41
C -0.26 0.42 0.34
O -1.22 0.85 -0.25
N 0.38 1.15 1.32
C -0.23 2.31 1.84
Br -1.58 1.91 3.23
H 0.28 0.41 -2.39
H 0.34 -1.03 -3.41
H 1.70 -0.65 -2.35
H -1.11 -1.44 -1.42
H 0.29 -2.50 -1.39
H 1.43 -0.89 0.16
H -1.48 -1.84 1.29
H 0.98 0.63 1.94
H 0.49 2.95 2.33
H -0.77 2.82 1.06

19
CC[C@H](S)C(=O)NCBr conformer 3, 1.1 kJ/mol
C 0.95 2.88 -0.16
C 1.04 1.42 0.26
C -0.06 0.56 -0.34
S -1.74 1.04 0.19
C 0.20 -0.93 -0.09
O 1.24 -1.33 0.39
N -0.79 -1.78 -0.52
C -0.73 -3.15 -0.19
Br -1.46 -3.54 1.60
H 0.99 2.97 -1.25
H 0.02 3.33 0.18
H 1.78 3.45 0.25
H 1.99 0.99 -0.04
H 1.00 1.33 1.35
H -0.09 0.71 -1.42
H -1.62 0.62 1.46
H -1.70 -1.36 -0.66
H -1.33 -3.74 -0.87
H 0.30 -3.47 -0.15

19
CC[C@H](S)C(=O)NCBr conformer 4, 1.2 kJ/mol
C 2.71 0.29 1.03
C 1.33 0.61 0.48
C 0.33 -0.55 0.62
S 0.90 -1.93 -0.42
C -1.06 -0.02 0.31
O -1.65 0.66 1.13
N -1.58 -0.30 -0.92
C -2.75 0.34 -1.37
Br -2.39 2.05 -2.28
H 2.64 0.00 2.08
H 3.36 1.16 0.96
H 3.18 -0.53 0.49
H 0.90 1.46 1.01
H 1.40 0.90 -0.58
H 0.31 -0.87 1.66
H -0.01 -2.83 -0.00
H -0.99 -0.79 -1.57
H -3.27 -0.26 -2.10
H -3.37 0.60 -0.52

C=C[C@H](C=O)/C=C/C(=O)OC

conformer	shape	ΔE (kJ/mol)
1	C1-C2-C3-C4 121°; C2-C3-C4-O5 103°; C2-C3-C6-C7 -119°; C6-C7-C8-O9 -2°; C7-C8-O10-C11 180°	0.0
2	C1-C2-C3-C4 -107°; C2-C3-C4-O5 -114°; C2-C3-C6-C7 -113°; C6-C7-C8-O9 -2°; C7-C8-O10-C11 180°	0.9
3	C1-C2-C3-C4 -120°; C2-C3-C4-O5 132°; C2-C3-C6-C7 -2°; C6-C7-C8-O9 -1°; C7-C8-O10-C11 -180°	1.7
4	C1-C2-C3-C4 -108°; C2-C3-C4-O5 -111°; C2-C3-C6-C7 -117°; C6-C7-C8-O9 177°; C7-C8-O10-C11 179°	2.2
5	C1-C2-C3-C4 25°; C2-C3-C4-O5 -116°; C2-C3-C6-C7 -111°; C6-C7-C8-O9 -3°; C7-C8-O10-C11 -179°	3.0

CC#CCC(=O)C[C@H](O)[C@H]1CO1

conformer	shape	ΔE (kJ/mol)
1	C3-C4-C5-O6 141°; C4-C5-C7-C8 -167°; C5-C7-C8-O9 -63°; C7-C8-O9-H21 61°; C7-C8-C10-C11 -140°; hydrogen bond O9-H···O6 2.08 Å	0.0
2	C3-C4-C5-O6 -122°; C4-C5-C7-C8 -170°; C5-C7-C8-O9 -62°; C7-C8-O9-H21 61°; C7-C8-C10-C11 -139°; hydrogen bond O9-H···O6 2.08 Å	0.7
3	C3-C4-C5-O6 -141°; C4-C5-C7-C8 164°; C5-C7-C8-O9 60°; C7-C8-O9-H21 -56°; C7-C8-C10-C11 -137°; hydrogen bond O9-H···O6 2.04 Å	2.1
4	C3-C4-C5-O6 -126°; C4-C5-C7-C8 -179°; C5-C7-C8-O9 -170°; C7-C8-O9-H21 -165°; C7-C8-C10-C11 86°; hydrogen bond O9-H···O12 2.18 Å	2.2
5	C3-C4-C5-O6 130°; C4-C5-C7-C8 -46°; C5-C7-C8-O9 -54°; C7-C8-O9-H21 -166°; C7-C8-C10-C11 88°; hydrogen bond O9-H···O12 2.22 Å	2.5